# Conformers (calculated, isolated molecules, atoms numbered as in the SMILES, hydrogens last, from a machine-learned potential, ±0.1 kcal/mol)

## OB(O)[C@H]1CC[C@@H]2CCO[C@H]21

| conformer | shape | energy above the lowest (kcal/mol) |
| --- | --- | --- |
| 1 | H12-O1-B2-O3 -1°; O1-B2-O3-H13 -178°; O1-B2-C4-C5 43°; hydrogen bond O3-H···O10 1.87 Å | 0.00 |
| 2 | H12-O1-B2-O3 -180°; O1-B2-O3-H13 -180°; O1-B2-C4-C5 -134°; hydrogen bond O1-H···O10 1.86 Å | 2.77 |
| 3 | H12-O1-B2-O3 3°; O1-B2-O3-H13 -5°; O1-B2-C4-C5 -36° | 7.58 |

## OB(O)[C@H]1CC[C@@H]2CCO[C@@H]21

| conformer | shape | energy above the lowest (kcal/mol) |
| --- | --- | --- |
| 1 | H12-O1-B2-O3 -1°; O1-B2-O3-H13 -179°; O1-B2-C4-C5 12° | 0.00 |
| 2 | H12-O1-B2-O3 179°; O1-B2-O3-H13 -180°; O1-B2-C4-C5 -173° | 4.90 |
| 3 | H12-O1-B2-O3 2°; O1-B2-O3-H13 -1°; O1-B2-C4-C5 -153° | 5.53 |
| 4 | H12-O1-B2-O3 0°; O1-B2-O3-H13 0°; O1-B2-C4-C5 -87° | 5.96 |

## NC(=O)/C=N\OC(=O)Cc1ccc(N)cc1

| conformer | shape | energy above the lowest (kcal/mol) |
| --- | --- | --- |
| 1 | H17-N1-C2-O3 -2°; N1-C2-C4-N5 2°; C4-N5-O6-C7 -167°; N5-O6-C7-O8 5°; O6-C7-C9-C10 -30° | 0.00 |
| 2 | H17-N1-C2-O3 -1°; N1-C2-C4-N5 -5°; C4-N5-O6-C7 169°; N5-O6-C7-O8 -5°; O6-C7-C9-C10 31° | 0.34 |